**Conformers, computed (isolated molecules, atoms numbered as in the SMILES, hydrogens last, ±0.1 kcal/mol)**

OB(O)[C@@H]1CCC[C@@H]2CCS[C@H]21:

conformer	shape	relative energy (kcal/mol)
1	H13-O1-B2-O3 -177°; O1-B2-O3-H14 2°; O1-B2-C4-C5 133°; B2 on C4 equatorial; C9 on C8 equatorial; S11 on C12 equatorial	0.00
2	H13-O1-B2-O3 0°; O1-B2-O3-H14 177°; O1-B2-C4-C5 6°; B2 on C4 equatorial; C9 on C8 equatorial; S11 on C12 equatorial	0.30
3	H13-O1-B2-O3 -2°; O1-B2-O3-H14 0°; O1-B2-C4-C5 86°; B2 on C4 equatorial; C9 on C8 equatorial; S11 on C12 equatorial	4.57

OB(O)[C@@H]1CCC[C@H]2CCS[C@@H]21:

conformer	shape	relative energy (kcal/mol)
1	H13-O1-B2-O3 -179°; O1-B2-O3-H14 2°; O1-B2-C4-C5 155°; B2 on C4 axial; C9 on C8 equatorial; S11 on C12 equatorial	0.00
2	H13-O1-B2-O3 -3°; O1-B2-O3-H14 4°; O1-B2-C4-C5 59°; B2 on C4 axial; C9 on C8 equatorial; S11 on C12 equatorial	7.41

OB(O)[C@@H]1CCC[C@H]2CCS[C@H]21:

conformer	shape	relative energy (kcal/mol)
1	H13-O1-B2-O3 -2°; O1-B2-O3-H14 177°; O1-B2-C4-C5 87°; B2 on C4 equatorial; C9 on C8 axial; S11 on C12 equatorial	0.00
2	H13-O1-B2-O3 -2°; O1-B2-O3-H14 0°; O1-B2-C4-C5 98°; B2 on C4 equatorial; C9 on C8 axial; S11 on C12 equatorial	2.48
3	H13-O1-B2-O3 -1°; O1-B2-O3-H14 1°; O1-B2-C4-C5 142°; B2 on C4 axial; C9 on C8 equatorial; S11 on C12 axial	2.57

C=C[C@@H](N/C=C/c1ccc(F)cc1)C(N)=O:

conformer	shape	relative energy (kcal/mol)
1	C1-C2-C3-N4 124°; C2-C3-N4-C5 -164°; C3-N4-C5-C6 -17°; C5-C6-C7-C8 159°; C2-C3-C14-N15 -87°	0.00
2	C1-C2-C3-N4 -11°; C2-C3-N4-C5 -163°; C3-N4-C5-C6 -17°; C5-C6-C7-C8 164°; C2-C3-C14-N15 -97°	0.02
3	C1-C2-C3-N4 126°; C2-C3-N4-C5 -76°; C3-N4-C5-C6 -149°; C5-C6-C7-C8 16°; C2-C3-C14-N15 38°; hydrogen bond N4-H···O16 2.13 Å	0.53
4	C1-C2-C3-N4 15°; C2-C3-N4-C5 61°; C3-N4-C5-C6 13°; C5-C6-C7-C8 -20°; C2-C3-C14-N15 -165°	1.62

C=C[C@@H](N/C=C\c1ccc(F)cc1)C(N)=O:

conformer	shape	relative energy (kcal/mol)
1	C1-C2-C3-N4 -7°; C2-C3-N4-C5 -166°; C3-N4-C5-C6 153°; C5-C6-C7-C8 34°; C2-C3-C14-N15 -102°	0.00
2	C1-C2-C3-N4 123°; C2-C3-N4-C5 -50°; C3-N4-C5-C6 161°; C5-C6-C7-C8 31°; C2-C3-C14-N15 68°	0.48
3	C1-C2-C3-N4 15°; C2-C3-N4-C5 57°; C3-N4-C5-C6 -154°; C5-C6-C7-C8 145°; C2-C3-C14-N15 -154°	0.49
4	C1-C2-C3-N4 12°; C2-C3-N4-C5 57°; C3-N4-C5-C6 -161°; C5-C6-C7-C8 -137°; C2-C3-C14-N15 -149°	1.48

C#C[C@@H]1C[C@@H]1/C=C\C(=O)OC:

conformer	shape	relative energy (kcal/mol)
1	C4-C5-C6-C7 142°; C6-C7-C8-O9 -1°; C7-C8-O10-C11 180°	0.00
2	C4-C5-C6-C7 143°; C6-C7-C8-O9 178°; C7-C8-O10-C11 -180°	1.90